Electron affinities of radicals (calculated, gas phase, 298.15 K, ±0.7 kcal/mol)

radical: anion, electron affinity (kcal/mol)
C=C(OC(F)(F)F)C1CC[C](C(=O)O)CCSC1: C=C(OC(F)(F)F)C1CC[C-](C(=O)O)CCSC1, 44.4
C=C(OC(F)(F)F)C1CCC(C([O])=O)CCSC1: C=C(OC(F)(F)F)C1CCC(C(=O)[O-])CCSC1, 89.3